Calculated reaction energies (isolated molecules, 298.15 K, ±0.03 eV)

reaction: type, reaction enthalpy (eV)
CC(Br)(C=CBr)C(F)(F)F ⇌ C=C(C=CBr)C(F)(F)F + Br: reverse of the addition of hydrogen bromide to the C=C bond, 0.591
FC(F)(F)C1=CC(Br)CCC1 ⇌ C=C(C=CBr)C(F)(F)F + C=C: reverse of the Diels-Alder reaction with ethylene, 2.025
C=C(CC(Cl)Br)C(F)(F)F ⇌ C=C(C=CBr)C(F)(F)F + Cl: reverse of the addition of hydrogen chloride to the C=C bond, 0.481
C=C(C(Br)CBr)C(F)(F)F ⇌ C=C(C=CBr)C(F)(F)F + Br: reverse of the addition of hydrogen bromide to the C=C bond, 0.585
C=C(CCBr)C(F)(F)F ⇌ C=C(C=CBr)C(F)(F)F + [H][H]: reverse of the hydrogenation of the C=C bond, 1.260
C=C(C=CCl)C(F)(F)F + Br ⇌ C=C(C=CBr)C(F)(F)F + Cl: reverse of the exchange of bromine for chlorine, -0.048
C=C(C(Br)C(Br)Br)C(F)(F)F ⇌ C=C(C=CBr)C(F)(F)F + BrBr: reverse of the addition of bromine to the C=C bond, 0.812
FC(F)(F)C1(C=CBr)CC=CCC1 ⇌ C=C(C=CBr)C(F)(F)F + C=CC=C: reverse of the Diels-Alder reaction with 1,3-butadiene, 1.714
CC(Cl)C1CCC(C(=O)c2nc[nH]n2)NC1 + Cl ⇌ CCC1CCC(C(=O)c2nc[nH]n2)NC1 + ClCl: reverse of the chlorination of a saturated carbon, 1.361
CCC1CCC(C(=O)c2n[nH]c(Cl)n2)NC1 + Cl ⇌ CCC1CCC(C(=O)c2nc[nH]n2)NC1 + ClCl: reverse of the chlorination of the aromatic ring, 1.124
CCC1CCC(C(=NO)c2nc[nH]n2)NC1 + O ⇌ CCC1CCC(C(=O)c2nc[nH]n2)NC1 + NO: reverse of the oxime formation, 0.450
CCC1CCC(C(O)(O)c2nc[nH]n2)NC1 ⇌ CCC1CCC(C(=O)c2nc[nH]n2)NC1 + O: reverse of the hydration of the carbonyl group, 0.441
CCC1CCC(C(O)c2nc[nH]n2)NC1 ⇌ CCC1CCC(C(=O)c2nc[nH]n2)NC1 + [H][H]: reverse of the hydrogenation of the C=O bond, 0.815
CCC1CCC(C(O)(OC)c2nc[nH]n2)NC1 ⇌ CCC1CCC(C(=O)c2nc[nH]n2)NC1 + CO: reverse of the addition of methanol to the carbonyl group, 0.416
CCC1CCC(C)NC1 + O=Cc1nc[nH]n1 ⇌ CCC1CCC(C(=O)c2nc[nH]n2)NC1 + C: reverse of the exchange of groups with methane, -0.347
CCC1CCC(C(=O)c2n[nH]c([N+](=O)[O-])n2)NC1 + O ⇌ CCC1CCC(C(=O)c2nc[nH]n2)NC1 + O[N+](=O)[O-]: reverse of the nitration of the aromatic ring with nitric acid, 0.892
CCCC(O)(Cl)C(O)c1cccs1 + Cl ⇌ CCCC(O)C(O)c1cccs1 + ClCl: reverse of the chlorination of a saturated carbon, 1.499
CCCC(O)C(=O)c1cccs1 + [H][H] ⇌ CCCC(O)C(O)c1cccs1: reverse of the loss of hydrogen from the alcohol, -0.532
CCC(Cl)C(O)C(O)c1cccs1 + Cl ⇌ CCCC(O)C(O)c1cccs1 + ClCl: reverse of the chlorination of a saturated carbon, 1.323
CCCC(=O)C(O)c1cccs1 + [H][H] ⇌ CCCC(O)C(O)c1cccs1: reverse of the loss of hydrogen from the alcohol, -0.664
CCCC(O)C(O)c1cc([N+](=O)[O-])cs1 + O ⇌ CCCC(O)C(O)c1cccs1 + O[N+](=O)[O-]: reverse of the nitration of the aromatic ring with nitric acid, 1.246
CCCC(C)O + OCc1cccs1 ⇌ CCCC(O)C(O)c1cccs1 + C: reverse of the exchange of groups with methane, -0.373
CCCC=C(O)c1cccs1 + O ⇌ CCCC(O)C(O)c1cccs1: reverse of the loss of water, -0.272
CCCC(O)C(O)c1sccc1[N+](=O)[O-] + O ⇌ CCCC(O)C(O)c1cccs1 + O[N+](=O)[O-]: reverse of the nitration of the aromatic ring with nitric acid, 1.250
CCC(=O)O + Cc1ccc(OC=O)cc1 ⇌ Cc1ccc(OC(=O)CC(=O)O)cc1 + C: reverse of the exchange of groups with methane, -0.273
Cc1ccc(OC(=O)CC(=O)O)c(Cl)c1 + Cl ⇌ Cc1ccc(OC(=O)CC(=O)O)cc1 + ClCl: reverse of the chlorination of the aromatic ring, 1.230
Cc1ccc(OC(=O)C(Cl)C(=O)O)cc1 + Cl ⇌ Cc1ccc(OC(=O)CC(=O)O)cc1 + ClCl: reverse of the chlorination of a saturated carbon, 0.912
Cc1ccc(OC(=O)CC(=O)O)c([N+](=O)[O-])c1 + O ⇌ Cc1ccc(OC(=O)CC(=O)O)cc1 + O[N+](=O)[O-]: reverse of the nitration of the aromatic ring with nitric acid, 1.151
O=C(O)CC(=O)Oc1ccc(CCl)cc1 + Cl ⇌ Cc1ccc(OC(=O)CC(=O)O)cc1 + ClCl: reverse of the chlorination of a saturated carbon, 1.179
CC(=O)Oc1ccc(C)cc1 + O=C=O ⇌ Cc1ccc(OC(=O)CC(=O)O)cc1: reverse of the loss of carbon dioxide, 0.438
Cc1ccc(O)cc1 + O=C(O)CC(=O)O ⇌ Cc1ccc(OC(=O)CC(=O)O)cc1 + O: reverse of the hydrolysis of the C(=O)-O bond, 0.051
CCC(=O)Oc1ccc(C)cc1 + O=CO ⇌ Cc1ccc(OC(=O)CC(=O)O)cc1 + C: reverse of the exchange of groups with methane, -0.269
CP(C)(=O)c1ccc(C#N)c(Cl)c1 + Cl ⇌ CP(C)(=O)c1ccc(C#N)cc1 + ClCl: reverse of the chlorination of the aromatic ring, 1.175
CP(C)(=O)c1ccc(C#N)cc1Cl + Cl ⇌ CP(C)(=O)c1ccc(C#N)cc1 + ClCl: reverse of the chlorination of the aromatic ring, 1.203
CP(C)(=O)c1ccc(C#N)c([N+](=O)[O-])c1 + O ⇌ CP(C)(=O)c1ccc(C#N)cc1 + O[N+](=O)[O-]: reverse of the nitration of the aromatic ring with nitric acid, 1.006
CP(C)(=O)c1ccc(C#N)cc1[N+](=O)[O-] + O ⇌ CP(C)(=O)c1ccc(C#N)cc1 + O[N+](=O)[O-]: reverse of the nitration of the aromatic ring with nitric acid, 0.915
C#N + Cc1ccc(P(C)(C)=O)cc1 ⇌ CP(C)(=O)c1ccc(C#N)cc1 + C: reverse of the exchange of groups with methane, -0.334
CP(=O)(CCl)c1ccc(C#N)cc1 + Cl ⇌ CP(C)(=O)c1ccc(C#N)cc1 + ClCl: reverse of the chlorination of a saturated carbon, 1.044
CP(C)(=O)c1ccc(C(N)=O)cc1 ⇌ CP(C)(=O)c1ccc(C#N)cc1 + O: reverse of the addition of water to the C≡N bond, 0.787
COC(=O)N1CCOC(C(=O)O)C1 + N ⇌ COC(=O)N1CCOC(C(N)=O)C1 + O: reverse of the hydrolysis of the C(=O)-N bond, -0.199
COC(=O)N1CC(Cl)OC(C(N)=O)C1 + Cl ⇌ COC(=O)N1CCOC(C(N)=O)C1 + ClCl: reverse of the chlorination of a saturated carbon, 1.370
COC(=O)N1CCOC(C)C1 + NC=O ⇌ COC(=O)N1CCOC(C(N)=O)C1 + C: reverse of the exchange of groups with methane, -0.336
CO + NC(=O)C1CN(C(=O)O)CCO1 ⇌ COC(=O)N1CCOC(C(N)=O)C1 + O: reverse of the hydrolysis of the C(=O)-O bond, -0.186
COC(=O)N1CCOC(C(N)=O)C1Cl + Cl ⇌ COC(=O)N1CCOC(C(N)=O)C1 + ClCl: reverse of the chlorination of a saturated carbon, 1.361
CC + CC(CCN)C(C)(C)C ⇌ CC(C)(C)C(C)(C)CCN + C: reverse of the exchange of groups with methane, -0.069
CCC(C)(C)C(C)(C)C + CN ⇌ CC(C)(C)C(C)(C)CCN + C: reverse of the exchange of groups with methane, -0.185
CC(C)(C)C(C)(CCl)CCN + Cl ⇌ CC(C)(C)C(C)(C)CCN + ClCl: reverse of the chlorination of a saturated carbon, 1.180
CC(C)(C)C(C)(C)C(Cl)CN + Cl ⇌ CC(C)(C)C(C)(C)CCN + ClCl: reverse of the chlorination of a saturated carbon, 1.247
CC(=O)O + CC(C)(C)C(CCN)CCN ⇌ CC(=O)NCCC(CCN)C(C)(C)C + O: reverse of the hydrolysis of the C(=O)-N bond, -0.349
CC(=O)NCCC(Cl)(CCN)C(C)(C)C + Cl ⇌ CC(=O)NCCC(CCN)C(C)(C)C + ClCl: reverse of the chlorination of a saturated carbon, 1.138
CC(=O)NCCC(C(Cl)CN)C(C)(C)C + Cl ⇌ CC(=O)NCCC(CCN)C(C)(C)C + ClCl: reverse of the chlorination of a saturated carbon, 1.069
CCC(CCNC(C)=O)C(C)(C)C + CN ⇌ CC(=O)NCCC(CCN)C(C)(C)C + C: reverse of the exchange of groups with methane, -0.365
Cc1sc(Br)c(S)c1Cl + Cl ⇌ Cc1cc(S)c(Br)s1 + ClCl: reverse of the chlorination of the aromatic ring, 1.218
Sc1cc(CCl)sc1Br + Cl ⇌ Cc1cc(S)c(Br)s1 + ClCl: reverse of the chlorination of a saturated carbon, 1.118
Cc1cc(S)c(Cl)s1 + Br ⇌ Cc1cc(S)c(Br)s1 + Cl: reverse of the exchange of bromine for chlorine, -0.078
Cc1sc(Br)c(S)c1[N+](=O)[O-] + O ⇌ Cc1cc(S)c(Br)s1 + O[N+](=O)[O-]: reverse of the nitration of the aromatic ring with nitric acid, 1.164
CC(=O)Oc1cocc1N(C)CCl + Cl ⇌ CC(=O)Oc1cocc1N(C)C + ClCl: reverse of the chlorination of a saturated carbon, 1.448
CC + CN(C)c1cocc1OC=O ⇌ CC(=O)Oc1cocc1N(C)C + C: reverse of the exchange of groups with methane, -0.442
CC(=O)O + CN(C)c1cocc1O ⇌ CC(=O)Oc1cocc1N(C)C + O: reverse of the hydrolysis of the C(=O)-O bond, 0.015
CC(=O)Oc1coc(Cl)c1N(C)C + Cl ⇌ CC(=O)Oc1cocc1N(C)C + ClCl: reverse of the chlorination of the aromatic ring, 1.077
CC(=O)Oc1c(N(C)C)coc1Cl + Cl ⇌ CC(=O)Oc1cocc1N(C)C + ClCl: reverse of the chlorination of the aromatic ring, 1.091
CN(C)c1cocc1OC(=O)CCl + Cl ⇌ CC(=O)Oc1cocc1N(C)C + ClCl: reverse of the chlorination of a saturated carbon, 0.987
CC(=O)Oc1c(N(C)C)coc1[N+](=O)[O-] + O ⇌ CC(=O)Oc1cocc1N(C)C + O[N+](=O)[O-]: reverse of the nitration of the aromatic ring with nitric acid, 1.072
CC(=O)Oc1coc([N+](=O)[O-])c1N(C)C + O ⇌ CC(=O)Oc1cocc1N(C)C + O[N+](=O)[O-]: reverse of the nitration of the aromatic ring with nitric acid, 1.005
COC(=O)c1cccc(C(=O)O)c1 + NCF ⇌ COC(=O)c1cccc(C(=O)NCF)c1 + O: reverse of the hydrolysis of the C(=O)-N bond, -0.015
O=C(NCF)c1cccc(C(=O)OCCl)c1 + Cl ⇌ COC(=O)c1cccc(C(=O)NCF)c1 + ClCl: reverse of the chlorination of a saturated carbon, 1.208
COC(=O)c1ccc(Cl)c(C(=O)NCF)c1 + Cl ⇌ COC(=O)c1cccc(C(=O)NCF)c1 + ClCl: reverse of the chlorination of the aromatic ring, 1.063
CO + O=C(O)c1cccc(C(=O)NCF)c1 ⇌ COC(=O)c1cccc(C(=O)NCF)c1 + O: reverse of the hydrolysis of the C(=O)-O bond, -0.223
COC(=O)c1cccc(C(=O)NCF)c1Cl + Cl ⇌ COC(=O)c1cccc(C(=O)NCF)c1 + ClCl: reverse of the chlorination of the aromatic ring, 0.844
COC=O + Cc1cccc(C(=O)NCF)c1 ⇌ COC(=O)c1cccc(C(=O)NCF)c1 + C: reverse of the exchange of groups with methane, -0.411
COC(=O)c1cccc(C)c1 + O=CNCF ⇌ COC(=O)c1cccc(C(=O)NCF)c1 + C: reverse of the exchange of groups with methane, -0.368
COC(=O)c1cccc(C(=O)NCF)c1[N+](=O)[O-] + O ⇌ COC(=O)c1cccc(C(=O)NCF)c1 + O[N+](=O)[O-]: reverse of the nitration of the aromatic ring with nitric acid, 0.813
NCCCc1cc(C=O)cc([N+](=O)[O-])c1 + O ⇌ NCCCc1cccc(C=O)c1 + O[N+](=O)[O-]: reverse of the nitration of the aromatic ring with nitric acid, 1.295
CCN + CCc1cccc(C=O)c1 ⇌ NCCCc1cccc(C=O)c1 + C: reverse of the exchange of groups with methane, -0.166
NCCCc1cccc(CO)c1 ⇌ NCCCc1cccc(C=O)c1 + [H][H]: reverse of the hydrogenation of the C=O bond, 0.577
CN=Cc1cccc(CCCN)c1 + O ⇌ NCCCc1cccc(C=O)c1 + CN: reverse of the imine formation with methylamine, 0.210
NCCCc1cc(C=O)ccc1Cl + Cl ⇌ NCCCc1cccc(C=O)c1 + ClCl: reverse of the chlorination of the aromatic ring, 1.289
NCCCc1cc(C=O)ccc1[N+](=O)[O-] + O ⇌ NCCCc1cccc(C=O)c1 + O[N+](=O)[O-]: reverse of the nitration of the aromatic ring with nitric acid, 1.128
NCCCc1cc(Cl)cc(C=O)c1 + Cl ⇌ NCCCc1cccc(C=O)c1 + ClCl: reverse of the chlorination of the aromatic ring, 1.267
NCC(Cl)Cc1cccc(C=O)c1 + Cl ⇌ NCCCc1cccc(C=O)c1 + ClCl: reverse of the chlorination of a saturated carbon, 1.387